Conformers, computed (gas phase, atoms numbered as in the SMILES, hydrogens last, machine-learned potential, ±0.4 kJ/mol)

**N#Cc1ccc([SiH2]OCc2ccncc2)cc1**

| conformer | shape | relative energy (kJ/mol) |
| --- | --- | --- |
| 1 | C5-C6-Si7-O8 62°; C6-Si7-O8-C9 50°; Si7-O8-C9-C10 -86°; O8-C9-C10-C11 129° | 0.00 |
| 2 | C5-C6-Si7-O8 59°; C6-Si7-O8-C9 54°; Si7-O8-C9-C10 -84°; O8-C9-C10-C11 -56° | 0.00 |
| 3 | C5-C6-Si7-O8 91°; C6-Si7-O8-C9 90°; Si7-O8-C9-C10 -62°; O8-C9-C10-C11 -58° | 1.71 |
| 4 | C5-C6-Si7-O8 -125°; C6-Si7-O8-C9 50°; Si7-O8-C9-C10 74°; O8-C9-C10-C11 34° | 5.25 |

**NC(=O)CO[SiH2]C(F)F**

| conformer | shape | relative energy (kJ/mol) |
| --- | --- | --- |
| 1 | H10-N1-C2-O3 -5°; N1-C2-C4-O5 171°; C2-C4-O5-Si6 27°; C4-O5-Si6-C7 44°; O5-Si6-C7-F8 129° | 0.00 |
| 2 | H10-N1-C2-O3 1°; N1-C2-C4-O5 1°; C2-C4-O5-Si6 -166°; C4-O5-Si6-C7 -71°; O5-Si6-C7-F8 178° | 5.04 |
| 3 | H10-N1-C2-O3 169°; N1-C2-C4-O5 -3°; C2-C4-O5-Si6 -116°; C4-O5-Si6-C7 68°; O5-Si6-C7-F8 -179° | 8.37 |